**Calculated tautomeric equilibria (gas phase, 298.15 K, machine-learned potential, ±0.6 kcal/mol)**

| tautomer A | tautomer B | ΔH (A to B) (kcal/mol) | ΔG (A to B) (kcal/mol) | B at equilibrium (%) |
| --- | --- | --- | --- | --- |
| COc1ccc(C2CCC([SiH3])C2=O)cc1 | COc1ccc(C2=C(O)C([SiH3])CC2)cc1 | 7.9 | 7.7 | <1 |
| COc1ccc(C2CCC([SiH3])C2=O)cc1 | COc1ccc(C2CCC([SiH3])=C2O)cc1 | 7.6 | 7.1 | <1 |
| COc1ccc(C2CCCC2=O)cc1 | COc1ccc(C2CCC=C2O)cc1 | 9.9 | 10.1 | <1 |
| COc1ccc(C2CCCC2=O)cc1 | COc1ccc(C2=C(O)CCC2)cc1 | 6.4 | 6.6 | <1 |
| CP(C)C1CCC(C(N)=O)C1=O | CP(C)C1=C(O)C(C(N)=O)CC1 | 8.6 | 7.7 | <1 |
| CP(C)C1CCC(C(N)=O)C1=O | CP(C)C1=C(O)C(=C(N)O)CC1 | 24.6 | 23.3 | <1 |
| CP(C)C1CCC(C(N)=O)C1=O | CP(C)C1CCC(=C(N)O)C1=O | 6.9 | 6.4 | <1 |
| CP(C)C1CCC(C(N)=O)C1=O | CP(C)C1CCC(C(=N)O)=C1O | 16.1 | 15.9 | <1 |